Electron affinities of radicals, calculated (isolated molecules, 298.15 K, ±2 kJ/mol):

radical,anion,electron affinity (kJ/mol)
[NH]c1ccc(C(F)Cc2ccccc2)cc1,[NH-]c1ccc(C(F)Cc2ccccc2)cc1,188
O=CC1(C(=O)[C]2CCCC2)CCOC1,O=CC1(C(=O)[C-]2CCCC2)CCOC1,199
C#CC[C]1C(=O)OCC1c1cccs1,C#CC[C-]1C(=O)OCC1c1cccs1,212
[C]#CCC1C(=O)OCC1c1cccs1,[C-]#CCC1C(=O)OCC1c1cccs1,326
COCC(CC([O])=O)N=O,COCC(CC(=O)[O-])N=O,375